**Enthalpies of isomers of C7H8O5 (calculated, gas phase, 298.15 K, ±0.9 kJ/mol)**

isomer: relative enthalpy (kJ/mol)
COC(=O)CC(=O)/C=C(\O)C=O: 0.0
COC(=O)CC(=O)/C=C(/O)C=O: 18.5